**Reaction enthalpies from bond strengths (computed, isolated molecules, 298.15 K, bond dissociation enthalpies in kJ/mol, machine-learned potential, ±2 kJ/mol)**

O=C(O)C1C2C(CF)C12 + [H][H] -> FCC1C2CC12 + O=CO; broken C-C in O=C(O)C1C2C(CF)C12 395, H-H in [H][H] 435; formed C-H in FCC1C2CC12 424, C-H in O=CO 412; ΔH 830 - 836 = -6 kJ/mol